Bond lengths and angles, computed (isolated molecules, atoms numbered as in the SMILES, hydrogens last)

O=COC(=O)[C@]1(F)CCC[C@@H](B(O)OCCO)[C@@H]1COC(F)(F)F

bond	length (Å)
O1=C2	1.185
C2-O3	1.389
O3-C4	1.367
C4=O5	1.195
C4-C6	1.528
C6-F7	1.408
C6-C8	1.516
C8-C9	1.524
C9-C10	1.522
C10-C11	1.543
C11-B12	1.590
B12-O13	1.366
B12-O14	1.359
O14-C15	1.420
C15-C16	1.513
C16-O17	1.416
C11-C18	1.545
C18-C19	1.520
C19-O20	1.437
O20-C21	1.340
C21-F22	1.339
C21-F23	1.318
C21-F24	1.337
C18-C6	1.542
C2-H25	1.090
C8-H26	1.088
C8-H27	1.091
C9-H28	1.090
C9-H29	1.092
C10-H30	1.090
C10-H31	1.090
C11-H32	1.095
O13-H33	0.961
C15-H34	1.089
C15-H35	1.091
C16-H36	1.089
C16-H37	1.095
O17-H38	0.961
C18-H39	1.096
C19-H40	1.090
C19-H41	1.091

angle	value (degrees)
O1-C2-O3	119.8
C2-O3-C4	117.5
O3-C4-O5	124.5
O3-C4-C6	111.4
O5-C4-C6	124.1
C4-C6-F7	103.7
C4-C6-C8	114.1
C4-C6-C18	109.5
F7-C6-C8	107.1
F7-C6-C18	106.1
C8-C6-C18	115.2
C6-C8-C9	111.0
C8-C9-C10	110.2
C9-C10-C11	111.2

O=COC(=O)[C@H]1S[C@H](NO)C[C@H]2CCC[C@@H]2[C@@H]1B(O)O

bond	length (Å)
O1=C2	1.188
C2-O3	1.376
O3-C4	1.375
C4=O5	1.199
C4-C6	1.508
C6-S7	1.823
S7-C8	1.825
C8-N9	1.453
N9-O10	1.434
C8-C11	1.523
C11-C12	1.528
C12-C13	1.544
C13-C14	1.530
C14-C15	1.525
C15-C16	1.534
C16-C17	1.538
C17-B18	1.588
B18-O19	1.366
B18-O20	1.368
C17-C6	1.536
C16-C12	1.554
C2-H21	1.091
C6-H22	1.091
C8-H23	1.092
N9-H24	1.015
O10-H25	0.960
C11-H26	1.096
C11-H27	1.093
C12-H28	1.088
C13-H29	1.091
C13-H30	1.091
C14-H31	1.093
C14-H32	1.089
C15-H33	1.090
C15-H34	1.090
C16-H35	1.092
C17-H36	1.100
O19-H37	0.958
O20-H38	0.958

angle	value (degrees)
O1-C2-O3	120.4
C2-O3-C4	117.0
O3-C4-O5	122.7
O3-C4-C6	110.7
O5-C4-C6	126.6
C4-C6-S7	108.9
C4-C6-C17	113.8
S7-C6-C17	114.6
C6-S7-C8	100.2
S7-C8-N9	106.1
S7-C8-C11	114.0
N9-C8-C11	110.0
C8-N9-O10	107.9
C8-C11-C12	113.4

O=COC(=O)[C@H]1S[C@H](NO)C[C@@H]2CCC[C@H]2[C@@H]1B(O)O

bond	length (Å)
O1=C2	1.188
C2-O3	1.378
O3-C4	1.371
C4=O5	1.200
C4-C6	1.506
C6-S7	1.826
S7-C8	1.803
C8-N9	1.461
N9-O10	1.441
C8-C11	1.526
C11-C12	1.526
C12-C13	1.530
C13-C14	1.534
C14-C15	1.545
C15-C16	1.538
C16-C17	1.536
C17-B18	1.587
B18-O19	1.364
B18-O20	1.363
C17-C6	1.530
C16-C12	1.541
C2-H21	1.090
C6-H22	1.090
C8-H23	1.096
N9-H24	1.015
O10-H25	0.959
C11-H26	1.094
C11-H27	1.091
C12-H28	1.096
C13-H29	1.090
C13-H30	1.093
C14-H31	1.089
C14-H32	1.088
C15-H33	1.089
C15-H34	1.093
C16-H35	1.098
C17-H36	1.095
O19-H37	0.960
O20-H38	0.957

angle	value (degrees)
O1-C2-O3	120.1
C2-O3-C4	117.5
O3-C4-O5	124.0
O3-C4-C6	111.0
O5-C4-C6	125.0
C4-C6-S7	105.2
C4-C6-C17	111.8
S7-C6-C17	112.1
C6-S7-C8	101.0
S7-C8-N9	107.6
S7-C8-C11	115.4
N9-C8-C11	109.8
C8-N9-O10	106.6
C8-C11-C12	116.8

O=COC(=O)c1nocc1OC(F)(F)F

bond	length (Å)
O1=C2	1.185
C2-O3	1.389
O3-C4	1.360
C4=O5	1.198
C4-C6	1.480
C6:N7	1.312
N7:O8	1.379
O8:C9	1.341
C9:C10	1.353
C10-O11	1.368
O11-C12	1.360
C12-F13	1.326
C12-F14	1.333
C12-F15	1.312
C10:C6	1.422
C2-H16	1.090
C9-H17	1.074

angle	value (degrees)
O1-C2-O3	119.7
C2-O3-C4	117.2
O3-C4-O5	125.6
O3-C4-C6	111.2
O5-C4-C6	123.2
C4-C6-N7	121.9
C4-C6-C10	127.2
N7-C6-C10	110.9
C6-N7-O8	105.8
N7-O8-C9	109.8
O8-C9-C10	109.2
C9-C10-O11	127.9
C9-C10-C6	104.3
O11-C10-C6	127.7

O=CO[C@H](C[C@H]1CCCCNC1)/N=C\c1nnsn1

bond	length (Å)
O1=C2	1.200
C2-O3	1.338
O3-C4	1.439
C4-C5	1.515
C5-C6	1.528
C6-C7	1.534
C7-C8	1.530
C8-C9	1.528
C9-C10	1.520
C10-N11	1.460
N11-C12	1.461
C4-N13	1.442
N13=C14	1.270
C14-C15	1.475
C15:N16	1.375
N16:N17	1.290
N17:S18	1.658
S18:N19	1.612
C12-C6	1.530
N19:C15	1.323
C2-H20	1.093
C4-H21	1.087
C5-H22	1.092
C5-H23	1.092
C6-H24	1.094
C7-H25	1.092
C7-H26	1.093
C8-H27	1.094
C8-H28	1.091
C9-H29	1.093
C9-H30	1.092
C10-H31	1.101
C10-H32	1.091
N11-H33	1.009
C12-H34	1.092
C12-H35	1.098
C14-H36	1.085

angle	value (degrees)
O1-C2-O3	125.9
C2-O3-C4	114.8
O3-C4-C5	106.8
O3-C4-N13	106.8
C5-C4-N13	110.1
C4-C5-C6	114.5
C5-C6-C7	110.9
C5-C6-C12	109.0
C7-C6-C12	113.3
C6-C7-C8	116.0
C7-C8-C9	113.1
C8-C9-C10	115.3
C9-C10-N11	112.9
C10-N11-C12	112.7

O=CO[C@H](C[C@@H]1CCCCNC1)/N=C/c1nnsn1

bond	length (Å)
O1=C2	1.199
C2-O3	1.340
O3-C4	1.435
C4-C5	1.511
C5-C6	1.528
C6-C7	1.534
C7-C8	1.529
C8-C9	1.528
C9-C10	1.520
C10-N11	1.461
N11-C12	1.461
C4-N13	1.448
N13=C14	1.268
C14-C15	1.468
C15:N16	1.371
N16:N17	1.294
N17:S18	1.656
S18:N19	1.608
C12-C6	1.530
N19:C15	1.322
C2-H20	1.093
C4-H21	1.093
C5-H22	1.093
C5-H23	1.091
C6-H24	1.094
C7-H25	1.092
C7-H26	1.093
C8-H27	1.091
C8-H28	1.094
C9-H29	1.092
C9-H30	1.093
C10-H31	1.090
C10-H32	1.101
N11-H33	1.009
C12-H34	1.098
C12-H35	1.091
C14-H36	1.092

angle	value (degrees)
O1-C2-O3	125.9
C2-O3-C4	115.2
O3-C4-C5	107.3
O3-C4-N13	107.6
C5-C4-N13	109.6
C4-C5-C6	114.8
C5-C6-C7	108.0
C5-C6-C12	111.9
C7-C6-C12	113.0
C6-C7-C8	116.3
C7-C8-C9	112.9
C8-C9-C10	115.2
C9-C10-N11	113.0
C10-N11-C12	112.6